Isomers (calculated, isolated molecules, 298.15 K):

C5H7NO3 (±0.008 eV):

isomer	ΔH relative to the lowest isomer listed (eV)
NC(=O)[C@@H]1O[C@H]1[C@H]1CO1	0.000
NC(=O)[C@@H]1O[C@H]1[C@@H]1CO1	0.015
NC(=O)[C@@H]1O[C@@H]1[C@@H]1CO1	0.044
NC(=O)[C@@H]1O[C@@H]1[C@H]1CO1	0.065

C16H23NO3S (±0.013 eV):

isomer	ΔH relative to the lowest isomer listed (eV)
COC(=O)[C@@H]1CCCS[C@H]1C(=O)n1ccc(C(C)(C)C)c1	0.000
COC(=O)[C@@H]1CCCS[C@@H]1C(=O)n1ccc(C(C)(C)C)c1	0.051

C6H11FO2S2 (±0.009 eV):

isomer	ΔH relative to the lowest isomer listed (eV)
CS(=O)(=O)[C@@H]1CSC[C@H](F)C1	0.000
CS(=O)(=O)[C@@H]1CSC[C@@H](F)C1	0.031

C16H26O2 (±0.03 eV):

isomer	ΔH relative to the lowest isomer listed (eV)
O=C(OC1CCCC1)[C@@H]1CC[C@H]2CCCCC[C@H]21	0.000
O=C(OC1CCCCCC1)[C@@]12CCCC[C@@H]1CC2	0.682
Cc1ccc(O[C@@H](C)C(C)(C)C)c(OC(C)C)c1	0.808